## Acidities (calculated, isolated molecules, 298.15 K, ±2 kJ/mol)

### CC#CCC(=NCCC#N)OC

ion formed: atom | deprotonation enthalpy (kJ/mol)
CC#CCC(=NC[CH-]C#N)OC: C | 1550

### FC(F)C1=NNCC1

FC(F)C1=N[N-]CC1: N | 1503

### Cc1ccc(CC(=O)C[SiH3])cc1

Cc1ccc([CH-]C(=O)C[SiH3])cc1: C | 1449
Cc1ccc(CC(=O)[CH-][SiH3])cc1: C | 1468

### O=C(O)c1nccc(C(F)(F)F)n1

O=C([O-])c1nccc(C(F)(F)F)n1: O | 1409